**Torsional energies (computed, isolated molecules, the rest relaxed at each angle, atoms numbered as in the SMILES, hydrogens last, machine-learned potential, ±0.004 eV)**

**C=C(C)CF**

| C1-C2-C4-F5 angle (degrees) | torsional energy (eV) |
| --- | --- |
| 0 | 0.002 |
| 60 | 0.131 |
| 120 | 0.000 |
| 180 | 0.106 |
| 240 | 0.000 |
| 300 | 0.131 |

**C[S@@](=O)/C=C/N**

| C1-S2-C4-C5 angle (degrees) | torsional energy (eV) |
| --- | --- |
| 0 | 0.176 |
| 60 | 0.206 |
| 120 | 0.010 |
| 180 | 0.122 |
| 240 | 0.000 |
| 300 | 0.159 |